## Enthalpies of homolysis (computed, isolated molecules, 298.15 K, ±2 kJ/mol)

### CCCNc1cccc(S)c1

| bond | radicals formed | enthalpy of homolysis (kJ/mol) |
| --- | --- | --- |
| C-H | CCCNc1cc[c]c(S)c1 + [H] (hydrogen atom) | 476.8 |
| C-H | CCCNc1[c]ccc(S)c1 + [H] (hydrogen atom) | 474.4 |
| C-H | CCCNc1[c]c(S)ccc1 + [H] (hydrogen atom) | 471.9 |
| C-H | CCCNc1c[c]cc(S)c1 + [H] (hydrogen atom) | 469.9 |
| C-H | [CH2]CCNc1cccc(S)c1 + [H] (hydrogen atom) | 425.1 |
| C-N | CCC[NH] + Sc1c[c]ccc1 | 421.3 |
| C-H | C[CH]CNc1cccc(S)c1 + [H] (hydrogen atom) | 414.6 |
| C-H | CC[CH]Nc1cccc(S)c1 + [H] (hydrogen atom) | 381.4 |
| C-C | [CH3] (methyl radical) + [CH2]CNc1cccc(S)c1 | 376.5 |
| N-H | CCC[N]c1cccc(S)c1 + [H] (hydrogen atom) | 371.4 |
| C-S | CCCNc1c[c]ccc1 + [SH] (sulfanyl radical) | 367.4 |
| C-C | [CH2]C (ethyl radical) + [CH2]Nc1cccc(S)c1 | 336.3 |
| S-H | CCCNc1cccc([S])c1 + [H] (hydrogen atom) | 334.6 |
| C-N | [CH2]CC + [NH]c1cccc(S)c1 | 308.7 |

### CC(=O)c1nc2ccc(O)cc2[nH]1

| bond | radicals formed | enthalpy of homolysis (kJ/mol) |
| --- | --- | --- |
| C-H | CC(=O)c1nc2ccc(O)[c]c2[nH]1 + [H] (hydrogen atom) | 480.5 |
| C-H | CC(=O)c1nc2[c]cc(O)cc2[nH]1 + [H] (hydrogen atom) | 480.2 |
| C-H | CC(=O)c1nc2c[c]c(O)cc2[nH]1 + [H] (hydrogen atom) | 475.4 |
| C-O | CC(=O)c1nc2cc[c]cc2[nH]1 + [OH] (hydroxyl radical) | 465.9 |
| C-C | C[C]=O (acetyl radical) + Oc1ccc2n[c][nH]c2c1 | 441.1 |
| N-H | CC(=O)C1=Nc2ccc(O)cc2[N]1 + [H] (hydrogen atom) | 423.6 |
| C-H | [CH2]C(=O)c1nc2ccc(O)cc2[nH]1 + [H] (hydrogen atom) | 399.4 |
| C-C | [CH3] (methyl radical) + O=[C]c1nc2ccc(O)cc2[nH]1 | 380.2 |
| O-H | CC(=O)c1nc2ccc([O])cc2[nH]1 + [H] (hydrogen atom) | 355.3 |

### O=CCNC(=O)c1ccccc1

| bond | radicals formed | enthalpy of homolysis (kJ/mol) |
| --- | --- | --- |
| C-H | O=CCNC(=O)c1cc[c]cc1 + [H] (hydrogen atom) | 472.3 |
| C-H | O=CCNC(=O)c1c[c]ccc1 + [H] (hydrogen atom) | 471.9 |
| C-H | O=CCNC(=O)c1[c]cccc1 + [H] (hydrogen atom) | 464.6 |
| N-H | O=CC[N]C(=O)c1ccccc1 + [H] (hydrogen atom) | 454.7 |
| C-C | O=[C]NCC=O + [c]1ccccc1 (phenyl radical) | 427.3 |
| C-N | [NH]CC=O + O=[C]c1ccccc1 | 407.0 |
| C-H | O=[C]CNC(=O)c1ccccc1 + [H] (hydrogen atom) | 382.4 |
| C-N | [CH2]C=O + [NH]C(=O)c1ccccc1 | 369.6 |
| C-H | O=C[CH]NC(=O)c1ccccc1 + [H] (hydrogen atom) | 332.8 |
| C-C | [CH]=O (formyl radical) + [CH2]NC(=O)c1ccccc1 | 324.8 |

### C[Si](C)(C)C1=CCCC1c1ccc(C#N)cc1

| bond | radicals formed | enthalpy of homolysis (kJ/mol) |
| --- | --- | --- |
| C-C | C[Si](C)(C)C1=CCCC1c1cc[c]cc1 + [C]#N | 562.7 |
| C-H | C[Si](C)(C)C1=CCCC1c1c[c]c(C#N)cc1 + [H] (hydrogen atom) | 478.0 |
| C-H | C[Si](C)(C)C1=CCCC1c1[c]cc(C#N)cc1 + [H] (hydrogen atom) | 473.8 |
| C-H | C[Si](C)(C)C1=[C]CCC1c1ccc(C#N)cc1 + [H] (hydrogen atom) | 469.2 |
| C-Si | C[Si](C)C + N#Cc1ccc(C2[C]=CCC2)cc1 | 450.6 |
| C-H | [CH2][Si](C)(C)C1=CCCC1c1ccc(C#N)cc1 + [H] (hydrogen atom) | 424.1 |
| C-H | C[Si](C)(C)C1=CC[CH]C1c1ccc(C#N)cc1 + [H] (hydrogen atom) | 404.8 |
| C-Si | [CH3] (methyl radical) + C[Si](C)C1=CCCC1c1ccc(C#N)cc1 | 383.1 |
| C-C | C[Si](C)(C)C1=CCC[CH]1 + N#Cc1cc[c]cc1 | 379.2 |
| C-H | C[Si](C)(C)C1=C[CH]CC1c1ccc(C#N)cc1 + [H] (hydrogen atom) | 348.4 |
| C-H | C[Si](C)(C)C1=CCC[C]1c1ccc(C#N)cc1 + [H] (hydrogen atom) | 334.7 |

### COCC1NC1Cl

| bond | radicals formed | enthalpy of homolysis (kJ/mol) |
| --- | --- | --- |
| C-H | COC[C]1NC1Cl + [H] (hydrogen atom) | 434.9 |
| C-H | COCC1N[C]1Cl + [H] (hydrogen atom) | 430.9 |
| N-H | COCC1[N]C1Cl + [H] (hydrogen atom) | 407.4 |
| C-H | [CH2]OCC1NC1Cl + [H] (hydrogen atom) | 406.0 |
| C-C | [CH2]OC + ClC1[CH]N1 | 393.7 |
| C-H | CO[CH]C1NC1Cl + [H] (hydrogen atom) | 387.7 |
| C-Cl | COCC1[CH]N1 + [Cl] (chlorine atom) | 376.5 |
| C-O | [CH3] (methyl radical) + [O]CC1NC1Cl | 351.6 |
| C-O | C[O] (methoxy radical) + [CH2]C1NC1Cl | 347.9 |

### C=CCc1cccc2ccccc12 (1-allylnaphthalene)

| bond | radicals formed | enthalpy of homolysis (kJ/mol) |
| --- | --- | --- |
| C-H | C=CCc1cc[c]c2ccccc12 + [H] (hydrogen atom) | 473.5 |
| C-H | C=CCc1cccc2[c]cccc12 + [H] (hydrogen atom) | 472.6 |
| C-H | C=CCc1cccc2c[c]ccc12 + [H] (hydrogen atom) | 471.9 |
| C-H | C=CCc1c[c]cc2ccccc12 + [H] (hydrogen atom) | 471.5 |
| C-H | C=CCc1cccc2cc[c]cc12 + [H] (hydrogen atom) | 471.2 |
| C-H | C=CCc1[c]ccc2ccccc12 + [H] (hydrogen atom) | 471.2 |
| C-H | C=CCc1cccc2ccc[c]c12 + [H] (hydrogen atom) | 469.7 |
| C-H | [CH]=CCc1cccc2ccccc12 + [H] (hydrogen atom) | 466.1 |
| C-H | C=[C]Cc1cccc2ccccc12 + [H] (hydrogen atom) | 450.5 |
| C-C | [CH2]C=C (allyl radical) + [c]1cccc2ccccc12 | 369.5 |
| C-C | [CH]=C (vinyl radical) + [CH2]c1cccc2ccccc12 | 365.1 |
| C-H | C=C[CH]c1cccc2ccccc12 + [H] (hydrogen atom) | 344.0 |

### Fc1cscc1F

| bond | radicals formed | enthalpy of homolysis (kJ/mol) |
| --- | --- | --- |
| C-F | [F] (fluorine atom) + Fc1[c]csc1 | 519.9 |
| C-H | Fc1[c]scc1F + [H] (hydrogen atom) | 503.0 |

### C=CCC(=O)C=CC(O)C(=C)C

| bond | radicals formed | enthalpy of homolysis (kJ/mol) |
| --- | --- | --- |
| C-H | [CH]=C(C)C(O)C=CC(=O)CC=C + [H] (hydrogen atom) | 469.8 |
| C-H | [CH]=CCC(=O)C=CC(O)C(=C)C + [H] (hydrogen atom) | 464.6 |
| C-H | C=CCC(=O)[C]=CC(O)C(=C)C + [H] (hydrogen atom) | 454.9 |
| C-H | C=[C]CC(=O)C=CC(O)C(=C)C + [H] (hydrogen atom) | 452.6 |
| O-H | C=CCC(=O)C=CC([O])C(=C)C + [H] (hydrogen atom) | 450.8 |
| C-H | C=CCC(=O)C=[C]C(O)C(=C)C + [H] (hydrogen atom) | 450.2 |
| C-C | C=[C]C(O)C=CC(=O)CC=C + [CH3] (methyl radical) | 427.4 |
| C-C | C=CC[C]=O + [CH]=CC(O)C(=C)C | 406.7 |
| C-C | [CH]=C (vinyl radical) + [CH2]C(=O)C=CC(O)C(=C)C | 392.7 |
| C-H | [CH2]C(=C)C(O)C=CC(=O)CC=C + [H] (hydrogen atom) | 374.0 |
| C-C | [CH]=CC(=O)CC=C + C=C(C)[CH]O | 352.2 |
| C-H | C=C[CH]C(=O)C=CC(O)C(=C)C + [H] (hydrogen atom) | 338.2 |
| C-C | C=CCC(=O)C=C[CH]O + C=[C]C | 318.9 |
| C-O | C=CCC(=O)C=C[CH]C(=C)C + [OH] (hydroxyl radical) | 298.4 |
| C-C | [CH2]C=C (allyl radical) + C=C(C)C(O)C=C[C]=O | 286.8 |
| C-H | C=CCC(=O)C=C[C](O)C(=C)C + [H] (hydrogen atom) | 263.5 |